# Proton affinities, computed (isolated molecules, 298.15 K, machine-learned potential, ±2 kJ/mol)

## OC1CCC1c1ccco1

| ion formed | atom | proton affinity (kJ/mol) |
| --- | --- | --- |
| [OH2+]C1CCC1c1ccco1 | O | 826 |

## COCC(C)C(=O)NCC(C)(C)C

| ion formed | atom | proton affinity (kJ/mol) |
| --- | --- | --- |
| COCC(C)C(=[OH+])NCC(C)(C)C | O | 952 |